# Heats of reaction, calculated (isolated molecules, 298.15 K, from a machine-learned potential, ±3 kJ/mol)

{"reaction": "Cc1cc(C(=O)O)ns1 + chlorine, ClCl ⇌ Cc1snc(C(=O)O)c1Cl + hydrogen chloride, Cl", "type": "chlorination of the aromatic ring", "heat_of_reaction_kj_per_mol": -101.8, "gibbs_energy_of_reaction_kj_per_mol": -99.2}
{"reaction": "Cc1cc(C(=O)O)ns1 + methanol, CO ⇌ COC(=O)c1cc(C)sn1 + water, O", "type": "esterification with methanol", "heat_of_reaction_kj_per_mol": -14.7, "gibbs_energy_of_reaction_kj_per_mol": -10.7}
{"reaction": "Cc1cc(C(=O)O)ns1 + methylamine, CN ⇌ CNC(=O)c1cc(C)sn1 + water, O", "type": "condensation of the acid with methylamine", "heat_of_reaction_kj_per_mol": -42.9, "gibbs_energy_of_reaction_kj_per_mol": -41.9}
{"reaction": "Cc1cc(C(=O)O)ns1 + chlorine, ClCl ⇌ O=C(O)c1cc(CCl)sn1 + hydrogen chloride, Cl", "type": "chlorination of a saturated carbon", "heat_of_reaction_kj_per_mol": -101.6, "gibbs_energy_of_reaction_kj_per_mol": -97.5}
{"reaction": "C1CC(C2CSCS2)C1 + chlorine, ClCl ⇌ ClC1SCSC1C1CCC1 + hydrogen chloride, Cl", "type": "chlorination of a saturated carbon", "heat_of_reaction_kj_per_mol": -121.2, "gibbs_energy_of_reaction_kj_per_mol": -118.0}
{"reaction": "C1CC(C2CSCS2)C1 + chlorine, ClCl ⇌ ClC1(C2CSCS2)CCC1 + hydrogen chloride, Cl", "type": "chlorination of a saturated carbon", "heat_of_reaction_kj_per_mol": -133.8, "gibbs_energy_of_reaction_kj_per_mol": -128.3}
{"reaction": "C1CC(C2CSCS2)C1 + hydrogen peroxide, OO ⇌ O=S1CSC(C2CCC2)C1 + water, O", "type": "oxidation of the sulfur atom with hydrogen peroxide", "heat_of_reaction_kj_per_mol": -217.4, "gibbs_energy_of_reaction_kj_per_mol": -212.2}
{"reaction": "C1CC(C2CSCS2)C1 + hydrogen, [H][H] ⇌ CCCCC1CSCS1", "type": "opening of the four-membered ring with hydrogen", "heat_of_reaction_kj_per_mol": -138.4, "gibbs_energy_of_reaction_kj_per_mol": -109.4}
{"reaction": "CSCCC(C)S + chlorine, ClCl ⇌ CC(S)CCSCCl + hydrogen chloride, Cl", "type": "chlorination of a saturated carbon", "heat_of_reaction_kj_per_mol": -116.6, "gibbs_energy_of_reaction_kj_per_mol": -112.4}
{"reaction": "CSCCC(C)S + methane, C ⇌ CCC(C)S + dimethyl sulfide, CSC", "type": "exchange of groups with methane", "heat_of_reaction_kj_per_mol": 15.2, "gibbs_energy_of_reaction_kj_per_mol": 6.8}
{"reaction": "CSCCC(C)S + chlorine, ClCl ⇌ CSC(Cl)CC(C)S + hydrogen chloride, Cl", "type": "chlorination of a saturated carbon", "heat_of_reaction_kj_per_mol": -128.2, "gibbs_energy_of_reaction_kj_per_mol": -125.2}
{"reaction": "CSCCC(C)S + hydrogen peroxide, OO ⇌ CC(S)CCS(C)=O + water, O", "type": "oxidation of the sulfur atom with hydrogen peroxide", "heat_of_reaction_kj_per_mol": -219.3, "gibbs_energy_of_reaction_kj_per_mol": -214.0}